## Computed isomers (gas phase, 298.15 K)

### C8H14N2O3S (±0.2 kcal/mol)

isomer: ΔH relative to the lowest isomer listed (kcal/mol)
CNN[C@@H]1CSCO[C@@H]1C(=O)C(C)=O: 0.0
CNN[C@@H]1CSCO[C@H]1C(=O)C(C)=O: 1.6

### C11H9FN6O3S (±0.3 kcal/mol)

CSc1cc(/C=N/c2cc(F)c(C(=O)C[N+](=O)[O-])[nH]2)nnn1: 0.0
CSc1cc(/C=N\c2cc(F)c(C(=O)C[N+](=O)[O-])[nH]2)nnn1: 7.4

### C7H11N5O4 (±0.3 kcal/mol)

Cn1ncc(/C(=N\O)C(=O)NOCCO)n1: 0.0
Cn1ncc(/C(=N/O)C(=O)NOCCO)n1: 4.3

### C11H18ClF3N2O3 (±0.3 kcal/mol)

CC(C)[C@@H](C[C@@H]1C[C@H]([N+](=O)[O-])[C@H]1Cl)O[C@H](N)C(F)(F)F: 0.0
CC(C)[C@@H](C[C@@H]1C[C@@H]([N+](=O)[O-])[C@@H]1Cl)O[C@H](N)C(F)(F)F: 1.7
CC(C)[C@@H](C[C@@H]1C[C@@H]([N+](=O)[O-])[C@H]1Cl)O[C@@H](N)C(F)(F)F: 2.2
CC(C)[C@@H](C[C@H]1C[C@@H]([N+](=O)[O-])[C@H]1Cl)O[C@H](N)C(F)(F)F: 3.0

### C10H14NOP (±0.2 kcal/mol)

CP(C)[C@@H]1O[C@H]1c1ccc(N)cc1: 0.0
CP(C)[C@@H]1O[C@@H]1c1ccc(N)cc1: 1.5

### C8H5N5O2 (±0.7 kcal/mol)

NC(=O)c1nncc2cnc(C=O)nc12: 0.0
O=C(Oc1cccnn1)c1cnncn1: 32.9
O=C(OC#Cn1cnnc1)c1cnc[nH]1: 48.4